**Electron affinities of radicals, computed (gas phase, 298.15 K, ±0.5 kcal/mol)**

radical: anion, electron affinity (kcal/mol)
- NC(=O)[C]1CCC(C2CC2)CC1: NC(=O)[C-]1CCC(C2CC2)CC1, 31.7
- CC(CC1CO1)OC(=O)[CH]C1CC1: CC(CC1CO1)OC(=O)[CH-]C1CC1, 39.1
- O=C[C]1CC(C=O)C(=O)O1: O=C[C-]1CC(C=O)C(=O)O1, 49.1
- [CH2]C(=O)Oc1cccc(Br)n1: [CH2-]C(=O)Oc1cccc(Br)n1, 58.6
- [NH]C(=O)C1CCC(C2CC2)CC1: [NH-]C(=O)C1CCC(C2CC2)CC1, 66.3
- O=C[C]1CC(C=O)OC1=O: O=C[C-]1CC(C=O)OC1=O, 74.8
- O=C([N]c1cccc2cnccc12)Nc1cnncn1: O=C([N-]c1cccc2cnccc12)Nc1cnncn1, 81.6
- C=CC(SC=CC([O])=O)B(O)O: C=CC(SC=CC(=O)[O-])B(O)O, 83.7
- C=CC(SC=CC(=O)O)B([O])O: C=CC(SC=CC(=O)O)B([O-])O, 84.9
- O=C([N]c1cnncn1)Nc1cccc2cnccc12: O=C([N-]c1cnncn1)Nc1cccc2cnccc12, 97.5